## Geometry, computed (gas phase, Å, at the energy minimum)

20
C5H11O2PSi
H 0.679 1.911 1.767
H 0.617 1.367 3.463
Si -0.433 0.655 -2.979
C -0.974 -1.171 -0.656
H 1.949 -0.199 0.935
H 1.967 -1.108 2.459
P -0.271 -0.333 2.006
O 0.896 -1.561 -2.074
H 1.347 -1.866 0.995
H -0.669 -2.111 -0.200
H -0.853 1.919 2.652
H 0.088 0.285 -4.306
C -0.075 -0.866 -1.850
H -1.878 0.927 -3.051
C -0.902 0.006 0.303
H -2.009 -1.238 -0.999
C 0.085 1.386 2.513
O -1.271 1.106 -0.063
H 0.298 1.819 -2.455
C 1.410 -0.927 1.541
SMILES: CP(C)C(=O)CC(=O)[SiH3]

28
C12H12NO2P
C 0.009 0.951 1.255
H 0.577 -2.078 -3.932
C -2.261 1.755 1.394
C 0.036 -2.528 -3.101
H 0.158 -3.609 -3.128
H 0.902 1.885 -1.237
O -0.518 0.307 -2.502
C 1.255 0.881 -1.010
H 0.903 0.312 3.088
H 2.921 -1.568 -0.787
H -3.149 2.151 0.924
H -1.115 0.831 4.458
O 2.204 0.113 1.031
N -4.356 2.050 4.183
C -2.248 1.524 2.769
H 2.819 -1.584 -2.568
C 0.374 -0.100 -1.786
C 1.241 0.610 0.483
C -1.130 1.470 0.639
H 2.709 -3.092 -1.644
C 0.012 0.719 2.633
P 0.622 -1.907 -1.485
C -1.108 1.005 3.392
H 2.286 0.770 -1.341
C 2.447 -2.035 -1.648
H -1.154 1.643 -0.427
C -3.415 1.817 3.551
H -1.022 -2.294 -3.201
SMILES: CP(C)C(=O)CC(=O)c1ccc(C#N)cc1

19
C5H10NO2P
H 0.227 -2.499 -0.753
H -0.502 -2.252 -2.347
C 1.953 -0.155 -0.336
H 1.239 -2.526 -2.218
H -2.242 0.161 1.581
C -0.743 1.557 0.080
C -0.793 0.199 -0.601
C 0.379 -2.061 -1.738
O -1.769 -0.517 -0.479
H 2.073 0.872 0.004
H 0.095 2.157 -0.262
N -1.640 0.717 2.165
H 2.897 -0.480 -0.770
P 0.660 -0.259 -1.643
H -1.550 0.487 3.138
H 1.722 -0.785 0.523
C -0.625 1.411 1.593
H -1.677 2.070 -0.153
O 0.295 1.902 2.215
SMILES: CP(C)C(=O)CC(N)=O

19
C6H7NO4S
C 0.465 -0.339 -1.198
O -0.039 0.308 1.642
H -0.596 3.596 0.525
H -1.815 2.399 1.078
O -0.515 1.846 -1.595
C 0.015 1.058 -0.869
C -0.806 2.778 1.206
S 0.334 1.477 0.890
H 1.443 -0.532 -0.760
O 1.674 1.978 0.969
H 0.524 -0.441 -2.281
C -0.583 -1.320 -0.670
C 1.061 -3.165 -0.576
H -0.627 3.073 2.238
H 0.232 -2.188 1.078
H -0.895 -3.244 0.202
N 1.962 -3.622 -1.137
C -0.077 -2.538 0.090
O -1.758 -1.126 -0.831
SMILES: CS(=O)(=O)C(=O)CC(=O)CC#N

22
C8H8O4S2
H -3.716 -0.391 3.328
C 0.943 -0.024 1.882
C -2.811 -0.443 2.746
H -0.229 1.704 -2.844
O 2.485 -0.513 -2.525
H 0.651 0.920 -4.193
C -2.666 -0.932 1.473
O 1.003 1.810 -0.337
H 1.508 2.061 -3.112
H -1.002 -1.170 0.043
O 1.576 0.439 2.807
H 2.700 -0.294 0.703
C 0.726 1.312 -3.181
C -0.495 -0.286 1.965
C 1.245 0.648 -0.501
S 1.166 -0.070 -2.184
C -1.329 -0.842 1.020
S -1.344 0.126 3.400
H 1.369 -1.358 0.217
H -3.478 -1.337 0.892
O 0.076 -1.006 -2.160
C 1.621 -0.354 0.560
SMILES: CS(=O)(=O)C(=O)CC(=O)c1cccs1

14
C4H5BrO3S
H 2.281 1.357 -0.367
C -1.276 -1.039 -0.766
O 0.502 -1.026 1.595
H -2.415 0.714 -0.406
C -0.395 1.064 0.187
C -1.608 0.166 0.079
S 0.914 0.367 1.298
C 2.178 0.344 0.017
O -0.268 2.139 -0.321
O -0.350 -1.141 -1.497
H -1.930 -0.174 1.061
Br -2.607 -2.441 -0.617
H 1.876 -0.352 -0.761
H 3.098 0.022 0.497
SMILES: C[S@](=O)C(=O)CC(=O)Br